Enthalpies of isomers, calculated (isolated molecules, 298.15 K, machine-learned potential, ±0.2 kcal/mol)

C13H16O2S

| isomer | enthalpy above the lowest of these (kcal/mol) |
| --- | --- |
| COc1ccc([C@@H]2CC[C@@H](SC)C2=O)cc1 | 1.6 |
| COc1ccc([C@@H]2CC[C@H](SC)C2=O)cc1 | 0.0 |

C12H17P

| isomer | enthalpy above the lowest of these (kcal/mol) |
| --- | --- |
| Cc1ccc([C@@H]2C[C@@H]2P(C)C)cc1 | 0.8 |
| Cc1ccc([C@@H]2C[C@H]2P(C)C)cc1 | 0.0 |